# Calculated acidities (gas phase, 298.15 K, machine-learned potential, ±2 kJ/mol)

## O=[N+]([O-])c1cnccc1S

ion formed: atom; deprotonation enthalpy (kJ/mol)
- O=[N+]([O-])c1cnccc1[S-]: S; 1348.2

## OCc1ccncc1C(F)(F)F

- [O-]Cc1ccncc1C(F)(F)F: O; 1498.6

## OCc1ccncc1C1CC1

- [O-]Cc1ccncc1C1CC1: O; 1521.5

## OCc1ccncc1CO

- [O-]Cc1ccncc1CO: O; 1459.5
- [O-]Cc1cnccc1CO: O; 1461.1

## OCc1ccncc1F

- [O-]Cc1ccncc1F: O; 1508.2

## OCc1cnccc1-c1ccccc1

- [O-]Cc1cnccc1-c1ccccc1: O; 1509.3

## OCc1cnccc1Br

- [O-]Cc1cnccc1Br: O; 1511.9

## OCc1cnccc1Cl

- [O-]Cc1cnccc1Cl: O; 1514.7